**Enthalpies of homolysis of FC(F)c1c(CSc2nnsn2)cnc2ccnnc12, computed (gas phase, 298.15 K, ±3 kJ/mol)**

bond: radicals formed | enthalpy of homolysis (kJ/mol)
C-F: [F] (fluorine atom) + F[CH]c1c(CSc2nnsn2)cnc2ccnnc12 | 434
C-C: F[CH]F + [c]1c(CSc2nnsn2)cnc2ccnnc12 | 443
C-C: FC(F)c1[c]cnc2ccnnc12 + [CH2]Sc1nnsn1 | 410
C-S: [CH2]c1cnc2ccnnc2c1C(F)F + [S]c1nnsn1 | 254
C-S: FC(F)c1c(C[S])cnc2ccnnc12 + [c]1nnsn1 | 387
C-H: F[C](F)c1c(CSc2nnsn2)cnc2ccnnc12 + [H] (hydrogen atom) | 397
C-H: FC(F)c1c([CH]Sc2nnsn2)cnc2ccnnc12 + [H] (hydrogen atom) | 358
C-H: FC(F)c1c(CSc2nnsn2)[c]nc2ccnnc12 + [H] (hydrogen atom) | 448
C-H: FC(F)c1c(CSc2nnsn2)cnc2[c]cnnc12 + [H] (hydrogen atom) | 477
C-H: FC(F)c1c(CSc2nnsn2)cnc2c[c]nnc12 + [H] (hydrogen atom) | 465